**Calculated enthalpies of isomers (isolated molecules, 298.15 K)**

C9H10N2O2 (±1 kJ/mol)

isomer	enthalpy above the lowest of these (kJ/mol)
CO[C@H]1C(=O)N[C@@H]1c1ccncc1	0.0
CO[C@H]1C(=O)N[C@H]1c1ccncc1	3.9

C7H16O2Si2 (±0.9 kJ/mol)

isomer	enthalpy above the lowest of these (kJ/mol)
C[Si](C)(C)CC(=O)/C=C(\O)[SiH3]	0.0
C[Si](C)(C)CC(=O)/C=C(/O)[SiH3]	14.2

C16H21N5O2 (±1.4 kJ/mol)

isomer	enthalpy above the lowest of these (kJ/mol)
C#CNC(=O)[C@](CN)(C(C)C)[C@]12CC[C@H]1[C@@H]2Oc1nccnn1	12.9
C#CNC(=O)[C@](CN)(C(C)C)[C@]12CC[C@H]1[C@H]2Oc1nccnn1	0.0

C4HBrF3NS (±1.9 kJ/mol)

isomer	enthalpy above the lowest of these (kJ/mol)
FC(F)(F)c1nc(Br)cs1	11.7
FC(F)(F)c1csc(Br)n1	0.0

C3H3F3N4S (±2 kJ/mol)

isomer	enthalpy above the lowest of these (kJ/mol)
CN(c1nnns1)C(F)(F)F	0.0
CSc1nnnn1C(F)(F)F	25.2

C16H28N2OSi (±1.3 kJ/mol)

isomer	enthalpy above the lowest of these (kJ/mol)
C[Si](C)(COC[C@]12CCCC[C@H]1NCC2)c1ccc[nH]1	0.0
C[Si](C)(COC[C@]12CCCC[C@@H]1NCC2)c1ccc[nH]1	7.9